**Enthalpies of isomers of C10H9FOS, computed (isolated molecules, 298.15 K, from a machine-learned potential, ±1 kJ/mol)**

isomer: enthalpy above the lowest of these (kJ/mol)
C=C/C=C(/C(=O)CF)c1cccs1: 0
C=C/C=C(\C(=O)CF)c1cccs1: 5